Calculated positions (Å), relaxed molecules. Atoms in the order of the SMILES, hydrogens last

21
C7H11ClFN
C 2.029 -1.994 -0.602
C 1.949 -1.277 0.516
C 1.147 -0.017 0.674
C 0.424 0.016 2.021
Cl -0.796 -1.282 2.132
N 0.254 0.192 -0.442
C -0.290 1.448 -0.622
C -1.542 1.698 -1.035
C -2.537 0.607 -1.215
F -2.196 -0.228 -2.293
H 1.505 -1.696 -1.499
H 2.629 -2.890 -0.640
H 2.489 -1.597 1.400
H 1.838 0.835 0.697
H -0.109 0.954 2.143
H 1.118 -0.125 2.846
H -0.388 -0.574 -0.589
H 0.409 2.261 -0.462
H -1.820 2.713 -1.274
H -2.581 -0.040 -0.338
H -3.531 0.998 -1.419

Bonds of each atom but hydrogen, with their lengths:
C1: C2 1.331, H11 1.081, H12 1.079
C2: C1 1.331, C3 1.502, H13 1.084
C3: C2 1.502, C4 1.529, N6 1.445, H14 1.097
C4: C3 1.529, Cl5 1.785, H15 1.086, H16 1.087
Cl5: C4 1.785
N6: C3 1.445, C7 1.381, H17 1.010
C7: N6 1.381, C8 1.342, H18 1.084
C8: C7 1.342, C9 1.488, H19 1.079
C9: C8 1.488, F10 1.406, H20 1.091, H21 1.087
F10: C9 1.406

Double bonds: C1=C2, C7=C8

C3 [C@H]: H14, C4, N6 anticlockwise seen from C2
C7=C8 Z: N6 and C9 on the same side

SMILES: C=C[C@H](CCl)N/C=C\CF


20
C6H11NO2
C 0.031 -0.917 2.901
C 0.433 -1.057 1.632
N -0.179 -1.861 0.679
C 1.694 -0.410 1.136
O 1.513 0.172 -0.153
C 0.650 1.230 -0.150
C -0.351 1.316 -1.025
O -0.638 0.304 -1.888
C -1.364 0.725 -3.030
H 0.600 -0.307 3.584
H -0.846 -1.423 3.279
H -0.101 -1.498 -0.260
H -1.127 -2.115 0.902
H 2.036 0.341 1.853
H 2.472 -1.158 0.995
H 0.818 2.012 0.580
H -0.987 2.191 -1.055
H -1.585 -0.167 -3.608
H -2.298 1.211 -2.740
H -0.770 1.412 -3.634

Bonds of each atom but hydrogen, with their lengths:
C1: C2 1.338, H10 1.078, H11 1.081
C2: C1 1.338, N3 1.389, C4 1.502
N3: C2 1.389, H12 1.010, H13 1.006
C4: C2 1.502, O5 1.426, H14 1.093, H15 1.088
O5: C4 1.426, C6 1.365
C6: O5 1.365, C7 1.332, H16 1.083
C7: C6 1.332, O8 1.361, H17 1.082
O8: C7 1.361, C9 1.417
C9: O8 1.417, H18 1.086, H19 1.092, H20 1.091

Double bonds: C1=C2, C6=C7

C6=C7 Z: O5 and O8 on the same side

SMILES: C=C(N)CO/C=C\OC